## Interaction energies, calculated (gas phase, molecules kept rigid in the shapes that they have in contact, zero with the same shapes far apart, from a machine-learned potential, ±0.4 kJ/mol)

### O=C=CB(O)O and fluoromethane, CF, H···F

| distance (Å) | interaction energy (kJ/mol) |
| --- | --- |
| 1.48 | -1.8 |
| 1.68 | -18.4 |
| 1.88 | -21.8 |
| 2.08 | -20.2 |
| 2.28 | -17.0 |
| 2.58 | -12.3 |
| 2.88 | -8.7 |
| 3.38 | -4.9 |
| 3.88 | -2.8 |
| 4.88 | -1.1 |
| 5.88 | -0.4 |
| 7.88 | -0.1 |

### CC#CCCN and methylamine, CN, C···N

| distance (Å) | interaction energy (kJ/mol) |
| --- | --- |
| 2.89 | -8.9 |
| 3.09 | -16.7 |
| 3.29 | -18.5 |
| 3.49 | -17.5 |
| 3.69 | -15.4 |
| 3.99 | -11.8 |
| 4.29 | -8.8 |
| 4.79 | -5.3 |
| 5.29 | -3.3 |
| 6.29 | -1.3 |
| 7.29 | -0.7 |
| 9.29 | -0.2 |

### O=C(C[SiH3])NO and dimethylamine, CNC, H···N

| distance (Å) | interaction energy (kJ/mol) |
| --- | --- |
| 1.31 | -20.7 |
| 1.51 | -56.0 |
| 1.71 | -63.6 |
| 1.91 | -59.6 |
| 2.11 | -51.3 |
| 2.41 | -38.1 |
| 2.71 | -27.1 |
| 3.21 | -14.9 |
| 3.71 | -8.2 |
| 4.71 | -2.6 |
| 5.71 | -0.9 |
| 7.71 | -0.1 |

### O=C1CC[C@@H]1[SiH3] and chloromethane, CCl, C···Cl

| distance (Å) | interaction energy (kJ/mol) |
| --- | --- |
| 2.96 | -10.4 |
| 3.16 | -18.9 |
| 3.36 | -20.8 |
| 3.56 | -19.7 |
| 3.76 | -17.4 |
| 4.06 | -13.7 |
| 4.36 | -10.5 |
| 4.86 | -6.8 |
| 5.36 | -4.5 |
| 6.36 | -2.2 |
| 7.36 | -1.3 |
| 9.36 | -0.5 |